## Computed conformers of O=[N+]([O-])c1nc2ccc(S)cc2[nH]1 (gas phase, atoms numbered as in the SMILES, hydrogens last, machine-learned potential, ±0.4 kJ/mol)

| conformer | shape | energy above the lowest (kJ/mol) |
| --- | --- | --- |
| 1 | O1-N2-C4-N5 180°; C8-C9-S10-H16 -4° | 0.00 |
| 2 | O1-N2-C4-N5 179°; C8-C9-S10-H16 -179° | 0.28 |